Molecules relaxed and distorted, calculated positions (bohr). Atoms in the order of the SMILES, hydrogens last

CS(=O)(=O)[C@@H](CN)Cc1ccc(C(F)(F)F)cc1:

0.3807 hartree higher:
atom x y z
C1 -6.317 2.503 -4.470
S2 -5.520 -0.484 -2.720
O3 -4.967 -2.502 -4.785
O4 -7.244 -0.826 -1.312
C5 -2.503 0.162 -1.582
C6 -2.778 2.365 0.917
N7 -3.968 1.230 2.702
C8 -1.577 -2.281 -0.350
C9 1.427 -1.815 0.187
C10 1.899 -1.231 2.886
C11 4.231 -0.795 3.729
C12 6.166 -0.878 2.107
C13 8.838 -0.421 2.666
F14 10.529 -0.700 0.950
F15 9.057 2.097 3.146
F16 9.633 -1.421 4.649
C17 5.500 -1.197 -0.624
C18 3.152 -1.734 -1.394
H19 -8.201 2.026 -5.680
H20 -5.075 2.613 -5.944
H21 -6.890 3.705 -3.321
H22 -1.412 0.935 -2.840
H23 -3.917 4.269 -0.390
H24 -0.826 2.894 1.018
H25 -5.885 0.700 2.548
H26 -4.109 2.581 3.877
H27 -2.702 -2.967 1.050
H28 -1.339 -3.749 -1.981
H29 0.479 -1.193 4.308
H30 4.750 -0.361 5.638
H31 7.224 -1.100 -1.642
H32 2.939 -2.034 -3.424

Relaxed:
atom x y z
C1 -6.400 2.270 -4.621
S2 -5.563 -0.495 -2.936
O3 -5.127 -2.447 -4.765
O4 -7.421 -0.867 -0.988
C5 -2.595 0.257 -1.481
C6 -2.857 2.298 0.548
N7 -4.015 1.318 2.842
C8 -1.415 -2.212 -0.517
C9 1.253 -1.761 0.355
C10 1.791 -1.328 2.900
C11 4.250 -0.855 3.680
C12 6.196 -0.809 1.913
C13 8.827 -0.230 2.790
F14 10.564 -0.755 1.035
F15 9.093 2.224 3.381
F16 9.433 -1.539 4.869
C17 5.693 -1.241 -0.625
C18 3.227 -1.717 -1.390
H19 -8.141 1.781 -5.597
H20 -4.927 2.710 -5.984
H21 -6.727 3.823 -3.324
H22 -1.447 0.995 -3.034
H23 -3.836 3.933 -0.263
H24 -0.947 2.926 1.009
H25 -5.809 0.761 2.485
H26 -4.074 2.681 4.178
H27 -2.557 -2.939 1.031
H28 -1.435 -3.588 -2.046
H29 0.261 -1.344 4.253
H30 4.659 -0.533 5.655
H31 7.213 -1.226 -1.985
H32 2.834 -2.081 -3.365

CC(C)/C=C/N(C)CCF:

Relaxed:
atom x y z
C1 0.686 -6.140 0.858
C2 -1.007 -3.812 1.093
C3 -2.267 -3.753 3.689
C4 0.466 -1.431 0.638
C5 0.062 0.077 -1.359
N6 1.432 2.203 -2.049
C7 3.385 3.025 -0.322
C8 0.006 4.163 -3.316
C9 -1.835 5.605 -1.669
F10 -0.528 7.108 0.044
H11 1.531 -6.254 -1.014
H12 2.214 -6.053 2.240
H13 -0.382 -7.868 1.205
H14 -2.483 -3.935 -0.350
H15 -3.346 -5.477 4.028
H16 -3.534 -2.140 3.864
H17 -0.840 -3.603 5.171
H18 1.935 -0.986 1.994
H19 -1.441 -0.390 -2.678
H20 2.646 3.520 1.547
H21 4.321 4.677 -1.108
H22 4.768 1.516 -0.101
H23 1.324 5.498 -4.171
H24 -1.074 3.290 -4.846
H25 -3.019 6.845 -2.809
H26 -3.020 4.317 -0.581

0.0803 hartree higher:
atom x y z
C1 0.686 -6.140 0.858
C2 -0.563 -3.774 1.526
C3 -2.267 -3.753 3.689
C4 0.466 -1.431 0.638
C5 0.062 0.077 -1.359
N6 1.432 2.203 -2.049
C7 3.385 3.025 -0.322
C8 0.006 4.163 -3.316
C9 -1.835 5.605 -1.669
F10 -0.528 7.108 0.044
H11 1.531 -6.254 -1.014
H12 2.214 -6.053 2.240
H13 -0.382 -7.868 1.205
H14 -2.483 -3.935 -0.350
H15 -3.346 -5.477 4.028
H16 -3.534 -2.140 3.864
H17 -0.840 -3.603 5.171
H18 1.935 -0.986 1.994
H19 -1.441 -0.390 -2.678
H20 2.646 3.520 1.547
H21 4.321 4.677 -1.108
H22 4.768 1.516 -0.101
H23 1.324 5.498 -4.171
H24 -1.074 3.290 -4.846
H25 -3.019 6.845 -2.809
H26 -3.020 4.317 -0.581

C[S@@](=O)[C@@H]1CC[C@@H](Br)C1:

0.0085 hartree higher:
atom x y z
C1 -5.347 -0.031 1.084
S2 -3.296 1.560 -1.100
O3 -2.527 3.966 0.125
C4 -0.624 -0.567 -0.818
C5 0.636 -0.471 1.813
C6 3.371 0.363 1.328
C7 3.881 -0.369 -1.399
Br8 4.597 -4.381 -1.654
C9 1.414 0.254 -2.718
H10 -7.066 1.085 1.196
H11 -4.444 -0.116 2.929
H12 -5.771 -1.914 0.374
H13 -1.330 -2.449 -1.271
H14 -0.315 0.873 3.048
H15 0.572 -2.331 2.687
H16 4.720 -0.445 2.650
H17 3.496 2.419 1.442
H18 5.536 0.507 -2.232
H19 1.345 2.308 -2.951
H20 1.209 -0.626 -4.560

Relaxed:
atom x y z
C1 -5.347 -0.031 1.084
S2 -3.296 1.560 -1.100
O3 -2.527 3.966 0.125
C4 -0.624 -0.567 -0.818
C5 0.636 -0.471 1.813
C6 3.371 0.363 1.328
C7 3.881 -0.369 -1.399
Br8 4.531 -4.016 -1.631
C9 1.414 0.254 -2.718
H10 -7.066 1.085 1.196
H11 -4.444 -0.116 2.929
H12 -5.771 -1.914 0.374
H13 -1.330 -2.449 -1.271
H14 -0.315 0.873 3.048
H15 0.572 -2.331 2.687
H16 4.720 -0.445 2.650
H17 3.496 2.419 1.442
H18 5.536 0.507 -2.232
H19 1.345 2.308 -2.951
H20 1.209 -0.626 -4.560

C=C(C)Cc1cccc(CF)c1:

Relaxed:
atom x y z
C1 4.703 0.959 3.823
C2 3.018 -0.783 3.129
C3 3.771 -3.226 1.908
C4 0.223 -0.385 3.511
C5 -1.196 -0.302 1.036
C6 -2.825 -2.244 0.321
C7 -4.066 -2.158 -1.993
C8 -3.697 -0.133 -3.628
C9 -2.076 1.816 -2.933
C10 -1.610 4.038 -4.636
F11 -3.089 3.912 -6.786
C12 -0.839 1.716 -0.613
H13 6.707 0.668 3.535
H14 4.124 2.707 4.707
H15 5.812 -3.367 1.716
H16 2.917 -3.400 0.041
H17 3.105 -4.826 3.028
H18 -0.081 1.369 4.549
H19 -0.536 -1.925 4.659
H20 -3.122 -3.826 1.583
H21 -5.327 -3.674 -2.527
H22 -4.658 -0.058 -5.425
H23 -2.059 5.804 -3.676
H24 0.358 4.093 -5.243
H25 0.442 3.225 -0.076

0.0677 hartree higher:
atom x y z
C1 4.687 0.996 3.917
C2 3.076 -0.821 3.171
C3 3.787 -3.245 1.907
C4 0.242 -0.425 3.433
C5 -1.105 -0.136 0.926
C6 -2.830 -2.241 0.343
C7 -4.168 -2.256 -2.037
C8 -3.717 -0.142 -3.667
C9 -2.028 1.872 -2.865
C10 -1.575 4.091 -4.634
F11 -3.019 3.922 -6.758
C12 -0.795 1.657 -0.600
H13 6.698 0.627 3.655
H14 4.050 2.616 4.666
H15 5.846 -3.391 1.664
H16 2.853 -3.331 0.127
H17 3.154 -4.812 2.934
H18 -0.198 1.372 4.622
H19 -0.577 -1.999 4.598
H20 -3.047 -3.906 1.665
H21 -5.287 -3.564 -2.487
H22 -4.644 -0.099 -5.385
H23 -2.049 5.842 -3.481
H24 0.351 4.031 -5.198
H25 0.470 3.232 -0.114